# Bond lengths and angles of CCO[C@@H]1CC[C@@H]2C[C@@H]3N[C@H](NN)CC[C@H]3[C@@H](Cl)[C@H]2C1 (calculated, isolated molecules, atoms numbered as in the SMILES, hydrogens last)

bond: length (Å)
C1-C2: 1.510
C2-O3: 1.413
O3-C4: 1.422
C4-C5: 1.527
C5-C6: 1.524
C6-C7: 1.526
C7-C8: 1.524
C8-C9: 1.520
C9-N10: 1.463
N10-C11: 1.467
C11-N12: 1.452
N12-N13: 1.429
C11-C14: 1.519
C14-C15: 1.523
C15-C16: 1.522
C16-C17: 1.523
C17-Cl18: 1.813
C17-C19: 1.524
C19-C20: 1.524
C20-C4: 1.519
C19-C7: 1.530
C16-C9: 1.525

angle: value (degrees)
C1-C2-O3: 108.0
C2-O3-C4: 114.0
O3-C4-C5: 112.0
O3-C4-C20: 106.7
C5-C4-C20: 110.3
C4-C5-C6: 111.1
C5-C6-C7: 111.9
C6-C7-C8: 111.1
C6-C7-C19: 110.1
C8-C7-C19: 110.4
C7-C8-C9: 112.6
C8-C9-N10: 109.6
C8-C9-C16: 110.9
N10-C9-C16: 108.9